## Calculated tautomers (isolated molecules, 298.15 K, ±0.4 kcal/mol)

tautomer A	tautomer B	ΔH (A to B) (kcal/mol)	ΔG (A to B) (kcal/mol)
C#CCC(=O)NCSC	C#CCC(O)=NCSC	14.8	15.2
C#CCC(=O)NCSC	C#CC=C(O)NCSC	17.5	17.6